## Bond dissociation enthalpies of C#CCC(C#C)N=O (calculated, gas phase, 298.15 K, some bonds left out, ±1.9 kJ/mol)

| bond | radicals formed | bond dissociation enthalpy (kJ/mol) |
| --- | --- | --- |
| C-C | C#C[CH2] + C#C[CH]N=O | 192.9 |
| C-C | C#CC[CH]N=O + [C]#C | 384.5 |
| C-N | C#C[CH]CC#C + [N]=O | 112.3 |
| C-H | [C]#CCC(C#C)N=O + [H] (hydrogen atom) | 559.6 |
| C-H | C#C[CH]C(C#C)N=O + [H] (hydrogen atom) | 368.6 |
| C-H | C#CC[C](C#C)N=O + [H] (hydrogen atom) | 282.7 |
| C-H | [C]#CC(CC#C)N=O + [H] (hydrogen atom) | 560.1 |